Enthalpies of isomers (calculated, isolated molecules, 298.15 K, ±0.8 kJ/mol)

C4H6ClNO2:

isomer,ΔH relative to the lowest isomer listed (kJ/mol)
O=NOC/C=C/CCl,0.0
O=NOC/C=C\CCl,7.5

C5H7NO3S:

isomer,ΔH relative to the lowest isomer listed (kJ/mol)
CS(=O)(=O)/C=C\[C@H](O)C#N,0.0
CS(=O)(=O)/C=C/[C@H](O)C#N,0.7